Calculated vibrations of C=CNC(=O)N1C[C@H](C(=O)OC)[C@@H](C(F)F)[C@H]1C, C11H16F2N2O3 (isolated molecules, harmonic):

Frequencies (harmonic, cm-1): 31, 39, 52, 67, 77, 93, 97, 116, 128, 146, 160, 162, 204, 217, 242, 266, 273, 291, 301, 340, 380, 415, 428, 442, 458, 560, 571, 577, 622, 694, 750, 767, 768, 774, 846, 847, 912, 922, 955, 982, 1018, 1029, 1040, 1058, 1082, 1110, 1115, 1130, 1148, 1162, 1180, 1185, 1208, 1226, 1235, 1247, 1268, 1293, 1313, 1319, 1329, 1342, 1363, 1382, 1394, 1398, 1416, 1420, 1450, 1465, 1482, 1497, 1498, 1506, 1517, 1534, 1552, 1706, 1745, 1798, 3017, 3037, 3062, 3068, 3070, 3092, 3095, 3104, 3118, 3142, 3155, 3159, 3186, 3229, 3266, 3653
Zero-point energy: 7.475 eV
Entropy at 298.15 K (vibrations below 60 cm^-1 counted as 60): 593.3 J/(mol K)
Rotational constants (GHz): 0.624, 0.244, 0.188